Enthalpies of homolysis, calculated (isolated molecules, 298.15 K, machine-learned potential, ±0.5 kcal/mol)

OCc1cnc(-c2ccccc2)nc1

bond: radicals formed; enthalpy of homolysis (kcal/mol)
C-O: [OH] + [CH2]c1cnc(-c2ccccc2)nc1; 80.2
C-H: O[CH]c1cnc(-c2ccccc2)nc1 + [H]; 82.2
C-C: [CH2]O + [c]1cnc(-c2ccccc2)nc1; 100.9
C-H: OCc1[c]nc(-c2ccccc2)nc1 + [H]; 105.6
O-H: [O]Cc1cnc(-c2ccccc2)nc1 + [H]; 105.7
C-H: OCc1cnc(-c2c[c]ccc2)nc1 + [H]; 112.7
C-H: OCc1cnc(-c2cc[c]cc2)nc1 + [H]; 112.7
C-H: OCc1cnc(-c2[c]cccc2)nc1 + [H]; 113.9
C-C: OCc1cn[c]nc1 + [c]1ccccc1; 117.9

OCc1cnc(C(F)(F)F)nc1

C-O: [OH] + [CH2]c1cnc(C(F)(F)F)nc1; 80.9
C-H: O[CH]c1cnc(C(F)(F)F)nc1 + [H]; 82.1
C-C: [CH2]O + FC(F)(F)c1nc[c]cn1; 101.0
C-C: OCc1cn[c]nc1 + F[C](F)F; 103.5
O-H: [O]Cc1cnc(C(F)(F)F)nc1 + [H]; 105.9
C-H: OCc1[c]nc(C(F)(F)F)nc1 + [H]; 108.2
C-F: OCc1cnc([C](F)F)nc1 + [F]; 117.5

OCc1cnc(Cc2ccccc2)nc1

C-O: [OH] + [CH2]c1cnc(Cc2ccccc2)nc1; 81.3
C-H: OCc1cnc([CH]c2ccccc2)nc1 + [H]; 82.4
C-H: O[CH]c1cnc(Cc2ccccc2)nc1 + [H]; 83.4
C-C: OCc1cn[c]nc1 + [CH2]c1ccccc1; 90.3
C-C: [CH2]c1ncc(CO)cn1 + [c]1ccccc1; 93.1
C-C: [CH2]O + [c]1cnc(Cc2ccccc2)nc1; 100.6
O-H: [O]Cc1cnc(Cc2ccccc2)nc1 + [H]; 105.8
C-H: OCc1[c]nc(Cc2ccccc2)nc1 + [H]; 106.0
C-H: OCc1cnc(Cc2c[c]ccc2)nc1 + [H]; 112.5
C-H: OCc1cnc(Cc2cc[c]cc2)nc1 + [H]; 112.8
C-H: OCc1cnc(Cc2[c]cccc2)nc1 + [H]; 113.0

OCc1cnc(Cl)nc1

C-O: [OH] + [CH2]c1cnc(Cl)nc1; 81.1
C-H: O[CH]c1cnc(Cl)nc1 + [H]; 82.9
C-Cl: OCc1cn[c]nc1 + [Cl]; 93.5
C-C: [CH2]O + Clc1nc[c]cn1; 101.3
O-H: [O]Cc1cnc(Cl)nc1 + [H]; 105.8
C-H: OCc1[c]nc(Cl)nc1 + [H]; 106.8

OCc1cnc(O)nc1

C-O: [OH] + [CH2]c1cnc(O)nc1; 81.8
C-H: O[CH]c1cnc(O)nc1 + [H]; 84.3
C-C: [CH2]O + Oc1nc[c]cn1; 101.9
O-H: [O]c1ncc(CO)cn1 + [H]; 102.5
O-H: [O]Cc1cnc(O)nc1 + [H]; 105.9
C-H: OCc1[c]nc(O)nc1 + [H]; 106.9
C-O: OCc1cn[c]nc1 + [OH]; 118.2

OCc1cncnc1

C-O: [OH] + [CH2]c1cncnc1; 81.2
C-H: O[CH]c1cncnc1 + [H]; 83.1
C-C: [CH2]O + [c]1cncnc1; 100.0
O-H: [O]Cc1cncnc1 + [H]; 105.7
C-H: OCc1[c]ncnc1 + [H]; 106.1
C-H: OCc1cn[c]nc1 + [H]; 109.1